Geometry, computed (isolated molecules, Å, at the energy minimum):

O=[N+]([O-])C1CCC1 (nitrocyclobutane), C4H7NO2

14
O=[N+]([O-])C1CCC1
N 1.85 0.20 -0.50
H 0.37 1.62 -0.22
H -0.30 -1.20 -1.21
H -1.10 0.29 -1.78
C -0.66 -0.21 -0.92
O 2.60 1.12 -0.78
O 2.16 -0.98 -0.49
H -0.09 0.58 2.03
C -0.11 -0.06 1.15
H 0.38 -1.00 1.35
H -2.11 0.58 0.51
H -1.99 -1.19 0.62
C -1.45 -0.28 0.40
C 0.44 0.54 -0.16

Rotational constants (GHz): 6.041, 1.851, 1.815

O=[N+]([O-])[C@@H]1CC[C@@H]1CCl, C5H8ClNO2

17
O=[N+]([O-])[C@@H]1CC[C@@H]1CCl
H -0.70 -2.08 0.54
H -0.68 0.54 -2.16
C 0.81 -0.52 1.17
O 0.70 2.42 -1.01
O 2.40 1.24 -0.37
C 0.32 0.80 0.58
H 1.20 -0.49 2.19
Cl -1.90 -1.46 -2.05
C -0.89 0.07 -0.06
H -0.00 1.53 1.32
H 0.32 -0.82 -1.63
H -1.84 0.58 0.02
H -1.24 -0.99 1.83
C -0.64 -0.32 -1.50
H 1.55 -0.98 0.52
C -0.62 -1.08 0.94
N 1.22 1.55 -0.34

Rotational constants (GHz): 2.293, 0.886, 0.728

O=[N+]([O-])[C@@H]1CC[C@H]1CCl, C5H8ClNO2

17
O=[N+]([O-])[C@@H]1CC[C@H]1CCl
C 1.21 1.57 -0.00
H 2.28 1.58 -0.19
H 1.16 -0.29 0.99
H -0.55 -2.21 0.08
H -1.43 -1.59 -1.33
H -1.40 0.69 -0.32
C 0.68 0.17 0.12
H 0.59 -0.27 -2.02
Cl 0.45 2.46 -1.36
O -0.95 0.59 2.42
H 0.99 2.15 0.90
C 0.69 -0.81 -1.08
C -0.67 -1.37 -0.59
H 1.52 -1.50 -1.14
O -2.33 -0.94 1.74
N -1.42 -0.15 1.57
C -0.83 -0.07 0.21

Rotational constants (GHz): 2.238, 0.906, 0.760

O=[N+]([O-])[C@@H]1CC[C@H]1CO, C5H9NO3

18
O=[N+]([O-])[C@@H]1CC[C@H]1CO
C -0.41 -1.77 -0.46
H -1.12 -1.50 -1.26
H -1.50 0.04 2.05
O 0.76 -2.36 -1.00
H -0.20 0.80 -1.36
H 1.32 -1.65 -1.33
C -0.11 -0.54 0.37
C -1.28 0.25 1.01
C 0.24 0.76 -0.36
H -2.19 0.15 0.42
H -0.89 -2.53 0.16
O 2.31 0.20 -1.23
H 0.65 -0.77 1.11
C -0.52 1.56 0.69
O 2.18 2.04 -0.09
H 0.14 1.85 1.50
N 1.69 1.04 -0.57
H -1.09 2.42 0.35

Rotational constants (GHz): 2.100, 1.568, 0.950